**Geometry, calculated (isolated molecules, Å, at the energy minimum)**

CSc1cc(C(N)=O)ccc1C(C)=O, C10H11NO2S

25
CSc1cc(C(N)=O)ccc1C(C)=O C10H11NO2S
O 3.1607 -0.0893 -0.6020
H 1.2914 1.6065 2.5398
S 0.6747 2.3066 0.3161
H 3.1759 0.9737 -2.9068
C 2.1619 0.7117 -2.6204
O -3.6006 -2.3927 0.3482
C -1.6962 -0.9782 0.3229
H 1.7459 -0.0097 -3.3253
H -1.7645 1.0472 1.0796
H 0.8858 -2.2571 -1.4646
C 0.3009 -1.5407 -0.9033
C 1.8286 1.9794 1.6720
N -3.5935 -0.6720 1.8122
H 1.5213 1.5928 -2.6391
C -1.1915 0.3010 0.5455
H 2.5909 1.2711 1.3590
C 0.0573 0.6666 0.0457
H -4.4333 -1.0385 2.2236
C -0.9445 -1.8964 -0.4077
C 2.1525 0.1183 -1.2412
H -1.3575 -2.8797 -0.5796
H 2.2899 2.9340 1.9144
H -3.0243 -0.0696 2.3750
C 0.8044 -0.2598 -0.6853
C -3.0361 -1.4253 0.8213

Rotational constants (GHz): 1.064, 0.387, 0.312

COc1ccc(C2=CCC[C@H]2CF)cc1, C13H15FO

30
COc1ccc(C2=CCC[C@H]2CF)cc1 C13H15FO
C -0.6342 -1.0343 -0.5851
C -1.9949 -3.0060 -0.6399
C -0.4893 -1.5811 -1.8020
C -0.4063 -2.6176 1.2994
C 0.9120 2.7400 0.7293
H 2.3041 2.5356 -0.9082
H -3.0089 -2.6975 -0.8914
C -1.3843 -1.9833 0.3315
H -1.6995 -3.0697 -2.8152
C 2.3904 4.5736 0.5376
H 0.1146 -1.8671 1.8935
H -2.0509 -4.0008 -0.2014
F -1.0844 -3.4545 2.1797
C -1.1177 -2.9420 -1.9024
H 2.1289 4.7775 -0.5020
H -0.5669 2.6418 2.2654
H -0.3497 -3.7212 -1.9100
C 1.4747 2.1001 -0.3728
C -0.0947 0.2537 -0.1265
H 3.2974 3.9675 0.5713
C 0.9708 0.8702 -0.7832
C -0.6336 0.9114 0.9878
H -1.4560 0.4659 1.5302
H -2.1561 -1.4819 0.9175
O 1.3254 3.9387 1.2174
H 0.3255 -3.2255 0.7642
H 0.0326 -1.1143 -2.6261
H 1.4335 0.3756 -1.6261
C -0.1445 2.1354 1.4095
H 2.5617 5.5098 1.0578

Rotational constants (GHz): 1.380, 0.280, 0.248

c1ccc(Cc2ccon2)cc1, C10H9NO

21
c1ccc(Cc2ccon2)cc1 C10H9NO
C 0.2188 -0.7932 1.3606
O -2.5094 1.1679 2.6316
C -0.5621 -0.9600 -1.0254
H -2.1341 3.1603 2.3156
H 0.2019 2.2343 1.1760
H -0.2111 -1.7541 1.6429
C -0.6020 1.6878 1.6333
H -1.5548 -1.1685 -0.6464
C 0.4820 -0.7431 -0.1249
H -1.1526 -1.0797 -3.0807
H 1.1587 -0.6804 1.9021
C -0.3361 -0.9053 -2.3941
C 1.7525 -0.4657 -0.6205
N -1.8576 -0.0383 2.3760
H 2.9741 -0.1919 -2.3637
H 2.5687 -0.2951 0.0700
C 1.9821 -0.4079 -1.9929
C -0.7308 0.2778 1.7906
C 0.9384 -0.6284 -2.8821
H 1.1138 -0.5852 -3.9475
C -1.7404 2.1688 2.1795

Rotational constants (GHz): 2.461, 0.516, 0.503

OC[C@H]1CCC[C@H](Br)C1, C7H13BrO

22
OC[C@H]1CCC[C@H](Br)C1 C7H13BrO
H 1.2195 1.7012 -1.1686
H -1.4390 -0.9964 0.1302
H 2.2382 -0.2937 -0.0984
O 0.2226 -2.2871 1.5429
Br -1.2942 2.8233 -0.0863
C 0.9242 0.7023 -1.4970
C 0.3188 -0.0030 0.8425
H 0.5842 0.9903 1.2193
H 1.5280 0.4617 -2.3725
C 1.1831 -0.3034 -0.3803
H 0.9554 -1.3127 -0.7319
H -1.7795 0.2568 1.3184
C -0.5493 0.7171 -1.8856
H -0.0160 -0.6905 2.8482
H -2.5049 0.8891 -0.9806
C -1.1580 0.0091 0.4570
H 1.6357 -0.9405 2.2497
H -0.8212 -0.2624 -2.2941
C 0.5772 -0.9770 1.9741
H -0.7455 1.4581 -2.6595
C -1.4595 0.9530 -0.6929
H 0.3802 -2.8954 2.2654

Rotational constants (GHz): 2.009, 0.644, 0.565

C=Cc1cnc(C=C)cn1, C8H8N2

18
C=Cc1cnc(C=C)cn1 C8H8N2
H -4.3228 1.9072 -0.5858
C 2.4648 -1.3335 -0.2132
H -0.4804 1.1720 2.0391
C -1.1842 0.6333 0.0736
H 0.4846 -1.1663 -2.0448
N -0.9129 -0.0204 -1.0637
C -2.4608 1.3379 0.2105
N 0.9158 0.0241 1.0590
H 4.3169 -1.9161 0.5977
H 2.6321 -1.8354 -1.1582
C -3.3986 1.3712 -0.7394
H -3.2471 0.8611 -1.6794
C 3.3916 -1.3806 0.7469
C -0.2560 0.6421 1.1213
H -2.6193 1.8514 1.1509
H 3.2286 -0.8821 1.6912
C 0.2599 -0.6370 -1.1267
C 1.1879 -0.6287 -0.0789

Rotational constants (GHz): 5.013, 0.751, 0.653